Computed positions (Å), relaxed molecules. Atoms in the order of the SMILES, hydrogens last

C=CC[C@@H]1NC(=O)[C@@H]1CC

23
C=CC[C@@H]1NC(=O)[C@@H]1CC
C 2.701 -0.346 2.368
C 2.524 0.271 1.200
C 1.494 -0.123 0.187
C 0.414 0.941 0.082
N -0.437 1.050 1.269
C -1.597 0.691 0.640
O -2.718 0.505 1.039
C -0.879 0.605 -0.721
C -0.999 -0.720 -1.450
C -2.391 -0.887 -2.046
H 2.115 -1.215 2.636
H 3.443 -0.006 3.077
H 3.130 1.140 0.964
H 1.045 -1.076 0.469
H 1.959 -0.246 -0.795
H 0.859 1.898 -0.200
H -0.215 1.177 2.243
H -1.177 1.426 -1.375
H -0.242 -0.771 -2.237
H -0.797 -1.542 -0.762
H -3.148 -0.820 -1.267
H -2.492 -1.850 -2.546
H -2.593 -0.104 -2.778

C#C[C@@H](CC(N)=O)C(=O)O

C3 [C@@H]: H12, C4, C8 clockwise seen from C2

17
C#C[C@@H](CC(N)=O)C(=O)O
C -2.859 -1.387 -0.820
C -1.897 -0.678 -0.669
C -0.711 0.152 -0.462
C -0.166 0.011 0.954
C 0.976 0.984 1.169
N 1.884 0.616 2.111
O 1.034 2.046 0.580
C 0.363 -0.235 -1.466
O 1.371 -0.830 -1.191
O 0.052 0.167 -2.705
H -3.712 -2.005 -0.958
H -0.959 1.196 -0.649
H 0.148 -1.015 1.134
H -0.956 0.253 1.666
H 2.701 1.192 2.201
H 1.957 -0.346 2.384
H 0.773 -0.121 -3.279

N/N=C/C(F)F

N2=C3 E: N1 and C4 on opposite sides

10
N/N=C/C(F)F
N 1.796 -0.021 -1.033
N 0.500 -0.351 -0.756
C -0.017 0.129 0.305
C -1.400 -0.289 0.649
F -1.416 -0.887 1.871
F -2.206 0.804 0.750
H 2.098 0.871 -0.660
H 1.971 -0.104 -2.019
H 0.493 0.819 0.978
H -1.817 -0.972 -0.086

C/N=C(/C)C(N)=O

N2=C3 Z: C1 and C5 on the same side

15
C/N=C(/C)C(N)=O
C -0.720 0.469 1.844
N -0.012 1.117 0.754
C 0.423 0.428 -0.221
C 1.224 1.065 -1.313
C 0.257 -1.074 -0.361
N -0.993 -1.488 -0.692
O 1.199 -1.830 -0.229
H -1.744 0.844 1.871
H -0.246 0.773 2.776
H -0.739 -0.621 1.801
H 1.320 2.130 -1.120
H 0.748 0.908 -2.283
H 2.208 0.601 -1.354
H -1.763 -0.847 -0.705
H -1.167 -2.474 -0.767